Enthalpies of homolysis, calculated (gas phase, 298.15 K, some bonds left out, from a machine-learned potential, ±2 kJ/mol)

CCCOc1nnn[nH]1

bond: radicals formed, enthalpy of homolysis (kJ/mol)
C-O: CCC[O] + [c]1nnn[nH]1, 474
C-H: [CH2]CCOc1nnn[nH]1 + hydrogen atom ([H]), 426
N-H: CCCOC1=NN=N[N]1 + hydrogen atom ([H]), 422
C-H: CC[CH]Oc1nnn[nH]1 + hydrogen atom ([H]), 415
C-H: C[CH]COc1nnn[nH]1 + hydrogen atom ([H]), 415
C-C: ethyl radical ([CH2]C) + [CH2]Oc1nnn[nH]1, 381
C-C: methyl radical ([CH3]) + [CH2]COc1nnn[nH]1, 380
C-O: [CH2]CC + [O]c1nnn[nH]1, 301

CCCOc1nnno1

C-H: [CH2]CCOc1nnno1 + hydrogen atom ([H]), 427
C-H: CC[CH]Oc1nnno1 + hydrogen atom ([H]), 419
C-H: C[CH]COc1nnno1 + hydrogen atom ([H]), 415
C-C: ethyl radical ([CH2]C) + [CH2]Oc1nnno1, 386
C-C: methyl radical ([CH3]) + [CH2]COc1nnno1, 381
C-O: [CH2]CC + [O]c1nnno1, 325

CCCS(=O)(=O)C1CC1

C-H: CCCS(=O)(=O)C1[CH]C1 + hydrogen atom ([H]), 457
C-H: CCCS(=O)(=O)[C]1CC1 + hydrogen atom ([H]), 455
C-H: [CH2]CCS(=O)(=O)C1CC1 + hydrogen atom ([H]), 426
C-H: CC[CH]S(=O)(=O)C1CC1 + hydrogen atom ([H]), 420
C-H: C[CH]CS(=O)(=O)C1CC1 + hydrogen atom ([H]), 406
C-C: ethyl radical ([CH2]C) + [CH2]S(=O)(=O)C1CC1, 385
C-C: methyl radical ([CH3]) + [CH2]CS(=O)(=O)C1CC1, 372
C-S: CCC[S](=O)=O + [CH]1CC1, 340
C-S: [CH2]CC + O=[S](=O)C1CC1, 305

CCCSc1ccnc(CCC(F)F)n1

C-F: CCCSc1ccnc(CC[CH]F)n1 + fluorine atom ([F]), 508
C-H: CCCSc1[c]cnc(CCC(F)F)n1 + hydrogen atom ([H]), 481
C-H: CCCSc1c[c]nc(CCC(F)F)n1 + hydrogen atom ([H]), 448
C-C: CCCSc1ccn[c]n1 + [CH2]CC(F)F, 429
C-H: CCCSc1ccnc(C[CH]C(F)F)n1 + hydrogen atom ([H]), 428
C-H: [CH2]CCSc1ccnc(CCC(F)F)n1 + hydrogen atom ([H]), 426
C-H: CCCSc1ccnc(CC[C](F)F)n1 + hydrogen atom ([H]), 424
C-H: C[CH]CSc1ccnc(CCC(F)F)n1 + hydrogen atom ([H]), 413
C-C: [CH2]Cc1nccc(SCCC)n1 + F[CH]F, 406
C-H: CC[CH]Sc1ccnc(CCC(F)F)n1 + hydrogen atom ([H]), 403
C-H: CCCSc1ccnc([CH]CC(F)F)n1 + hydrogen atom ([H]), 376
C-C: methyl radical ([CH3]) + [CH2]CSc1ccnc(CCC(F)F)n1, 373
C-S: CCC[S] + FC(F)CCc1n[c]ccn1, 364
C-C: ethyl radical ([CH2]C) + [CH2]Sc1ccnc(CCC(F)F)n1, 352
C-C: [CH2]c1nccc(SCCC)n1 + [CH2]C(F)F, 349
C-S: [CH2]CC + FC(F)CCc1nccc([S])n1, 331

CCCSc1nnc(S)c(C(NS(=O)(=O)c2conn2)C(C)=O)n1

N-H: CCCSc1nnc(S)c(C([N]S(=O)(=O)c2conn2)C(C)=O)n1 + hydrogen atom ([H]), 455
C-H: [CH2]CCSc1nnc(S)c(C(NS(=O)(=O)c2conn2)C(C)=O)n1 + hydrogen atom ([H]), 426
C-H: C[CH]CSc1nnc(S)c(C(NS(=O)(=O)c2conn2)C(C)=O)n1 + hydrogen atom ([H]), 410
C-H: [CH2]C(=O)C(NS(=O)(=O)c1conn1)c1nc(SCCC)nnc1S + hydrogen atom ([H]), 402
C-H: CC[CH]Sc1nnc(S)c(C(NS(=O)(=O)c2conn2)C(C)=O)n1 + hydrogen atom ([H]), 396
C-S: CCCSc1nnc(S)c(C(N[S](=O)=O)C(C)=O)n1 + [c]1conn1, 379
C-S: CCC[S] + CC(=O)C(NS(=O)(=O)c1conn1)c1n[c]nnc1S, 376
C-C: methyl radical ([CH3]) + [CH2]CSc1nnc(S)c(C(NS(=O)(=O)c2conn2)C(C)=O)n1, 373
C-H: CCCSc1nnc(S)c([C](NS(=O)(=O)c2conn2)C(C)=O)n1 + hydrogen atom ([H]), 371
C-C: CCCSc1nnc(S)c(C([C]=O)NS(=O)(=O)c2conn2)n1 + methyl radical ([CH3]), 369
C-S: CCCSc1nn[c]c(C(NS(=O)(=O)c2conn2)C(C)=O)n1 + sulfanyl radical ([SH]), 364
S-H: CCCSc1nnc([S])c(C(NS(=O)(=O)c2conn2)C(C)=O)n1 + hydrogen atom ([H]), 350
C-C: ethyl radical ([CH2]C) + [CH2]Sc1nnc(S)c(C(NS(=O)(=O)c2conn2)C(C)=O)n1, 349
C-N: CCCSc1nnc(S)c([CH]C(C)=O)n1 + [NH]S(=O)(=O)c1conn1, 347
C-C: CCCSc1n[c]c(S)nn1 + CC(=O)[CH]NS(=O)(=O)c1conn1, 341
N-S: CCCSc1nnc(S)c(C([NH])C(C)=O)n1 + O=[S](=O)c1conn1, 332
C-S: [CH2]CC + CC(=O)C(NS(=O)(=O)c1conn1)c1nc([S])nnc1S, 324
C-C: CCCSc1nnc(S)c([CH]NS(=O)(=O)c2conn2)n1 + acetyl radical (C[C]=O), 265

CCCSc1snc(F)c1SP(C)CBr

C-F: CCCSc1sn[c]c1SP(C)CBr + fluorine atom ([F]), 525
C-H: [CH2]CCSc1snc(F)c1SP(C)CBr + hydrogen atom ([H]), 424
C-H: [CH2]P(CBr)Sc1c(F)nsc1SCCC + hydrogen atom ([H]), 409
C-H: C[CH]CSc1snc(F)c1SP(C)CBr + hydrogen atom ([H]), 402
C-H: CC[CH]Sc1snc(F)c1SP(C)CBr + hydrogen atom ([H]), 397
C-H: CCCSc1snc(F)c1SP(C)[CH]Br + hydrogen atom ([H]), 395
C-S: CCC[S] + CP(CBr)Sc1[c]snc1F, 392
C-C: methyl radical ([CH3]) + [CH2]CSc1snc(F)c1SP(C)CBr, 369
C-C: ethyl radical ([CH2]C) + [CH2]Sc1snc(F)c1SP(C)CBr, 356
C-S: CCCSc1[c]c(F)ns1 + CP([S])CBr, 337
C-P: CCCSc1snc(F)c1S[P]CBr + methyl radical ([CH3]), 304
C-P: CCCSc1snc(F)c1S[P]C + [CH2]Br, 291
C-S: [CH2]CC + CP(CBr)Sc1c(F)nsc1[S], 279
C-Br: [CH2]P(C)Sc1c(F)nsc1SCCC + bromine atom ([Br]), 275
P-S: CCCSc1snc(F)c1[S] + C[P]CBr, 261

CCC[Si](C)(C)CCn1nccn1

C-H: CCC[Si](C)(C)CCn1n[c]cn1 + hydrogen atom ([H]), 501
C-H: [CH2]CC[Si](C)(C)CCn1nccn1 + hydrogen atom ([H]), 425
C-H: [CH2][Si](C)(CCC)CCn1nccn1 + hydrogen atom ([H]), 421
C-H: CCC[Si](C)(C)[CH]Cn1nccn1 + hydrogen atom ([H]), 412
C-H: CC[CH][Si](C)(C)CCn1nccn1 + hydrogen atom ([H]), 407
C-H: C[CH]C[Si](C)(C)CCn1nccn1 + hydrogen atom ([H]), 403
C-Si: CCC[Si](C)C + [CH2]Cn1nccn1, 390
C-Si: CCC[Si](C)CCn1nccn1 + methyl radical ([CH3]), 385
C-H: CCC[Si](C)(C)C[CH]n1nccn1 + hydrogen atom ([H]), 381
C-Si: [CH2]CC + C[Si](C)CCn1nccn1, 376
C-C: methyl radical ([CH3]) + [CH2]C[Si](C)(C)CCn1nccn1, 362
C-C: ethyl radical ([CH2]C) + [CH2][Si](C)(C)CCn1nccn1, 359
C-C: [CH2][Si](C)(C)CCC + [CH2]n1nccn1, 348

CCC[Si](C)(CCO)CNc1cc(S(C)(=O)=O)[nH]c1Cl

C-H: CCC[Si](C)(CCO)CNc1[c]c(S(C)(=O)=O)[nH]c1Cl + hydrogen atom ([H]), 505
O-H: CCC[Si](C)(CC[O])CNc1cc(S(C)(=O)=O)[nH]c1Cl + hydrogen atom ([H]), 444
C-H: [CH2]S(=O)(=O)c1cc(NC[Si](C)(CCC)CCO)c(Cl)[nH]1 + hydrogen atom ([H]), 430
C-N: CCC[Si](C)(C[NH])CCO + CS(=O)(=O)c1c[c]c(Cl)[nH]1, 427
C-H: [CH2][Si](CCC)(CCO)CNc1cc(S(C)(=O)=O)[nH]c1Cl + hydrogen atom ([H]), 423
C-H: [CH2]CC[Si](C)(CCO)CNc1cc(S(C)(=O)=O)[nH]c1Cl + hydrogen atom ([H]), 423
C-H: CCC[Si](C)([CH]CO)CNc1cc(S(C)(=O)=O)[nH]c1Cl + hydrogen atom ([H]), 408
C-H: CC[CH][Si](C)(CCO)CNc1cc(S(C)(=O)=O)[nH]c1Cl + hydrogen atom ([H]), 401
C-H: C[CH]C[Si](C)(CCO)CNc1cc(S(C)(=O)=O)[nH]c1Cl + hydrogen atom ([H]), 401
C-O: [CH2]C[Si](C)(CCC)CNc1cc(S(C)(=O)=O)[nH]c1Cl + hydroxyl radical ([OH]), 396
C-Cl: CCC[Si](C)(CCO)CNc1[c][nH]c(S(C)(=O)=O)c1 + chlorine atom ([Cl]), 393
C-H: CCC[Si](C)(C[CH]O)CNc1cc(S(C)(=O)=O)[nH]c1Cl + hydrogen atom ([H]), 391
C-Si: CCC[Si](C)CNc1cc(S(C)(=O)=O)[nH]c1Cl + [CH2]CO, 391
C-Si: CCC[Si](CCO)CNc1cc(S(C)(=O)=O)[nH]c1Cl + methyl radical ([CH3]), 387
C-S: CCC[Si](C)(CCO)CNc1c[c][nH]c1Cl + C[S](=O)=O, 382
C-Si: [CH2]CC + C[Si](CCO)CNc1cc(S(C)(=O)=O)[nH]c1Cl, 373
C-C: methyl radical ([CH3]) + [CH2]C[Si](C)(CCO)CNc1cc(S(C)(=O)=O)[nH]c1Cl, 363
C-C: [CH2][Si](C)(CCC)CNc1cc(S(C)(=O)=O)[nH]c1Cl + [CH2]O, 361
N-H: CCC[Si](C)(CCO)C[N]c1cc(S(C)(=O)=O)[nH]c1Cl + hydrogen atom ([H]), 358
C-C: ethyl radical ([CH2]C) + [CH2][Si](C)(CCO)CNc1cc(S(C)(=O)=O)[nH]c1Cl, 354
C-H: CCC[Si](C)([CH]Nc1cc(S(C)(=O)=O)[nH]c1Cl)CCO + hydrogen atom ([H]), 353
C-Si: CCC[Si](C)CCO + [CH2]Nc1cc(S(C)(=O)=O)[nH]c1Cl, 350
N-H: CCC[Si](C)(CCO)CNC1=C(Cl)[N]C(S(C)(=O)=O)=C1 + hydrogen atom ([H]), 319
C-S: CCC[Si](C)(CCO)CNc1cc([S](=O)=O)[nH]c1Cl + methyl radical ([CH3]), 299
C-N: [CH2][Si](C)(CCC)CCO + CS(=O)(=O)c1cc([NH])c(Cl)[nH]1, 289